Electron affinities of radicals (computed, isolated molecules, 298.15 K, ±0.03 eV)

radical: anion; electron affinity (eV)
- [NH]c1ccnc(C(Cl)(NN)OC2(CCO)CCCCCSC2)n1: [NH-]c1ccnc(C(Cl)(NN)OC2(CCO)CCCCCSC2)n1; 3.274